# Proton affinities (computed, gas phase, 298.15 K, ±2 kJ/mol)

## COC1CC1C=NO

ion formed	atom	proton affinity (kJ/mol)
COC1CC1C=[NH+]O	N	899.8
C[OH+]C1CC1C=NO	O	843.1

## COC1CC1S(C)(=O)=O

ion formed	atom	proton affinity (kJ/mol)
COC1CC1S(C)(=O)=[OH+]	O	845.3
C[OH+]C1CC1S(C)(=O)=O	O	841.4

## COC1CC2CCCC21

ion formed	atom	proton affinity (kJ/mol)
C[OH+]C1CC2CCCC21	O	832.2

## COC1CCC(F)CN1

ion formed	atom	proton affinity (kJ/mol)
COC1CCC(F)C[NH2+]1	N	938.5

## COC1CCC(NO)C1

ion formed	atom	proton affinity (kJ/mol)
COC1CCC([NH2+]O)C1	N	940.1

## COC1CCC1(S)NO

ion formed	atom	proton affinity (kJ/mol)
COC1CCC1(S)[NH2+]O	N	906.3
C[OH+]C1CCC1(S)NO	O	855.3
COC1CCC1([SH2+])NO	S	842.1

## COC1CCC1Cl

ion formed	atom	proton affinity (kJ/mol)
C[OH+]C1CCC1Cl	O	811.4